Isomers, calculated (gas phase, 298.15 K)

**C12H13N3O (±3 kJ/mol)**

isomer: enthalpy above the lowest of these (kJ/mol)
C/N=C(/Cc1ccc(C#N)cc1)NC(C)=O: 0.0
CNc1cnc2cc(C)ccc2c1/C=N/O: 129.1

**C11H13NO3 (±3 kJ/mol)**

CC(=O)NCOC(=O)c1cccc(C)c1: 0.0
CC(=O)OCNC(=O)Cc1ccccc1: 11.0
COC(=O)c1ccc(NC(C)=O)cc1C: 15.8
CCC(=O)Nc1cccc(C(=O)OC)c1: 21.4
CC(=O)Oc1cc(C(C)C)cc(C=O)n1: 74.5
CC(=O)COc1ccccc1NC(C)=O: 91.0
COC(=O)[C@@H](O)/C=C/c1ccc(N)cc1: 125.4
CO[C@@H](O)[C@H](O)Cc1ccc(C#N)cc1: 142.9
COc1ccc([C@@H]2C[N@@]2CC(=O)O)cc1: 211.2
O=C(O)N(Oc1ccccc1)C1CCC1: 275.0
COc1ccc(/C(CC(C)=O)=N/O)cc1: 277.1
O=[N+]([O-])[C@@H]1CO[C@@H](Cc2ccccc2)C1: 371.9

**C6H11NO4 (±0.9 kJ/mol)**

CO/C(COC(C)=O)=N/CO: 0.0
CO/C(COC(C)=O)=N\CO: 15.2

**C13H24N5OPS (±1.3 kJ/mol)**

CP(C)N1C[C@@H](CCCc2cnno2)[C@@H]2NCS[C@@]2(N)C1: 0.0
CP(C)N1C[C@@H](CCCc2cnno2)[C@@H]2NCS[C@]2(N)C1: 0.9
CP(C)N1C[C@@H](CCCc2cnno2)[C@H]2NCS[C@@]2(N)C1: 12.2
CP(C)N1C[C@@H](CCCc2cnno2)[C@H]2NCS[C@]2(N)C1: 30.5